# Bonds broken and formed, computed (isolated molecules, 298.15 K, bond dissociation enthalpies in kcal/mol, machine-learned potential, ±0.5 kcal/mol)

C#CCC=CC=NC1CC1 + F → FC=CC=NC1CC1 + C#CC
Broken: C-C in C#CCC=CC=NC1CC1 91.2, F-H in F 136.3
Formed: C-F in FC=CC=NC1CC1 124.7, C-H in C#CC 91.5
ΔH = 227.5 - 216.2 = 11.3 kcal/mol

C#CCN=CC=Cc1ccc(F)cc1 + Br → Fc1ccc(Br)cc1 + C#CCN=CC=C
Broken: C-C in C#CCN=CC=Cc1ccc(F)cc1 119.0, Br-H in Br 87.2
Formed: C-Br in Fc1ccc(Br)cc1 82.2, C-H in C#CCN=CC=C 111.8
ΔH = 206.2 - 194.0 = 12.2 kcal/mol

C#CN=CC=CCOC + C → C#CC + COCC=CC=N
Broken: C-N in C#CN=CC=CCOC 110.7, C-H in C 104.7
Formed: C-C in C#CC 126.2, N-H in COCC=CC=N 90.8
ΔH = 215.4 - 217.0 = -1.6 kcal/mol